Computed geometry (isolated molecules, Å, at the energy minimum)

19
C7H6F2N2O2
H 2.22 3.34 -1.42
C 1.19 -1.57 1.34
C 0.51 0.31 0.33
C -0.12 -2.03 1.37
H 2.00 -2.16 1.74
O 0.99 0.59 -2.21
H 1.58 2.95 -3.04
N -0.77 -0.00 0.30
C 1.37 2.96 -1.98
H -3.06 -1.09 -0.02
H -0.38 -2.99 1.78
H 0.52 3.60 -1.77
O 0.83 1.55 -0.18
N 1.52 -0.39 0.82
C 1.06 1.57 -1.53
C -2.54 -1.53 0.83
F -2.71 -2.87 0.82
C -1.08 -1.19 0.83
F -3.11 -1.06 1.97
SMILES: CC(=O)Oc1nccc(C(F)F)n1

41
C14H21F3OS2
C 3.50 0.78 -0.91
H -2.10 -0.99 -2.77
C -1.37 -3.04 -1.05
H 1.94 3.17 0.95
H -2.93 -3.30 -2.52
H 4.36 0.14 -0.74
H -1.33 -4.10 -0.78
H -0.07 -2.42 0.57
H 2.17 -0.54 0.14
H -3.27 -0.51 0.01
C 3.94 2.23 -0.98
C 1.19 1.36 0.02
H -2.53 0.71 -1.03
H -3.80 -0.97 -2.37
C -1.69 0.57 3.18
H 0.31 1.63 2.01
S 3.28 0.75 1.81
H -0.60 -2.88 -1.81
C -1.06 -2.18 0.17
H 0.78 1.11 -0.96
H 2.32 0.19 2.55
H -0.38 -0.50 -0.95
C 1.49 2.86 0.00
C -2.51 -0.35 -0.76
F -1.86 1.88 3.04
H -3.51 -2.93 -0.90
C -1.13 -0.69 -0.18
F -2.68 0.10 3.93
C 0.19 1.07 1.10
F -0.55 0.38 3.85
H 0.57 3.42 -0.14
H 4.41 2.55 -0.05
C 2.46 0.51 0.19
C -0.80 0.18 0.99
C -2.73 -2.70 -1.63
S 2.57 3.34 -1.36
H 4.67 2.37 -1.78
H 3.05 0.50 -1.86
H -1.78 -2.40 0.96
C -2.82 -1.21 -1.98
O -1.72 -0.09 2.01
SMILES: FC(F)(F)O/C(=C/[C@H]1CSCC[C@H]1S)C1CCCCC1